## Deprotonation enthalpies, calculated (gas phase, 298.15 K, from a machine-learned potential, ±0.5 kcal/mol)

### CC(N)S(C)(=O)=O

{"ion_formed": "[CH2-]S(=O)(=O)C(C)N", "atom": "C", "deprotonation_enthalpy_kcal_per_mol": 362.8}
{"ion_formed": "C[C-](N)S(C)(=O)=O", "atom": "C", "deprotonation_enthalpy_kcal_per_mol": 373.2}

### NCCCOP(=O)(O)O

{"ion_formed": "NCCCOP(=O)([O-])O", "atom": "O", "deprotonation_enthalpy_kcal_per_mol": 329.9}